Calculated enthalpies of isomers (gas phase, 298.15 K)

**C5H7NO2 (±0.016 eV)**

isomer: enthalpy above the lowest of these (eV)
- O=CN1CCCC1=O: 0.000
- C[C@H](C#N)CC(=O)O: 0.136
- C/C(=C\C=O)C(N)=O: 0.790
- N#C[C@H]1C[C@H](O)CO1: 1.505
- CCOc1cnco1: 1.537
- NC=C=CCC(=O)O: 1.747
- OCCc1ccno1: 2.182
- C#CCNC(=O)CO: 2.237
- C=C[C@H](CO)OC#N: 2.441
- COC1=C[C@H]1C(N)=O: 3.008
- O=CN1C[C@H]1[C@H]1CO1: 3.101
- C=C/C=C/C[N+](=O)[O-]: 4.283

**C4H6BNO4 (±0.009 eV)**

- C=C(/C=C/B(O)O)[N+](=O)[O-]: 0.000
- C=C(/C=C\B(O)O)[N+](=O)[O-]: 0.087

**C13H12O (±0.01 eV)**

- Cc1ccc(/C=C/c2ccco2)cc1: 0.000
- Cc1ccc(/C=C\c2ccco2)cc1: 0.181

**C5H10O2S2 (±0.008 eV)**

- CS/C=C\CS(C)(=O)=O: 0.000
- CS/C=C/CS(C)(=O)=O: 0.062

**C5H8O2S (±0.016 eV)**

- COC(=S)CC(C)=O: 0.000
- O=C(CS)C[C@H]1CO1: 0.866
- CC#CCS(C)(=O)=O: 1.348
- C#CC[C@H](O)[S@](C)=O: 1.947

**C13H15ClO (±0.03 eV)**

- OC[C@H]1C=CCC[C@@H]1c1ccc(Cl)cc1: 0.000
- CC(=O)C[C@H]1CC[C@H]1c1ccc(Cl)cc1: 0.208
- COc1ccc([C@H]2C=CCC[C@@H]2Cl)cc1: 0.236
- CO[C@H]1CCC=C[C@@H]1c1ccc(Cl)cc1: 0.378
- O=C(Cc1ccc(Cl)cc1)CC1CCC1: 0.379
- C=C(CO/C=C\CCl)c1ccc(C)cc1: 0.995
- C=C[C@H](Cc1ccccc1)O/C=C\CCl: 1.129
- COC[C@H]1C[C@@H]1/C=C\c1ccc(Cl)cc1: 1.460

**C9H8N8O2S (±0.04 eV)**

- Nc1cccc2nc(NS(=O)(=O)c3nnn[nH]3)cnc12: 0.000
- N#Cn1c(C=O)nnc1[C@H](/C=N/O)CCc1nnns1: 2.951

**C6H10O3 (±0.008 eV)**

- O=CC/C(O)=C/CCO: 0.000
- O=CC/C(O)=C\CCO: 0.088